# Geometry (computed, gas phase, Å, at the energy minimum)

## C1CC[C@H]2CCCCS[C@@H]2NC1, C10H19NS

31
C1CC[C@H]2CCCCS[C@@H]2NC1
C 1.1075 2.2097 1.8893
C 1.4722 0.7454 2.1004
C 0.3492 -0.2582 1.8399
C 0.0125 -0.4421 0.3543
C -0.5391 -1.8610 0.1247
C -1.2908 -2.1220 -1.1787
C -0.4897 -1.9414 -2.4625
C 0.1879 -0.5784 -2.5983
S -0.7914 0.8332 -2.0250
C -0.9672 0.6063 -0.1768
N -0.8770 1.8791 0.4870
C 0.4440 2.4997 0.5510
H 0.4204 2.5311 2.6745
H 2.0116 2.8169 1.9798
H 1.8295 0.6203 3.1246
H 2.3138 0.4874 1.4495
H -0.5504 0.0142 2.3963
H 0.6752 -1.2307 2.2182
H 0.9550 -0.3373 -0.1852
H -1.2233 -2.0790 0.9505
H 0.2895 -2.5680 0.2203
H -2.1665 -1.4725 -1.2297
H -1.6755 -3.1434 -1.1509
H -1.1637 -2.0891 -3.3076
H 0.2821 -2.7131 -2.5323
H 0.3797 -0.3510 -3.6472
H 1.1544 -0.5670 -2.0994
H -1.9858 0.2497 -0.0204
H -1.5575 2.5132 0.0955
H 0.3181 3.5766 0.4414
H 1.0752 2.1715 -0.2834

Rotational constants (GHz): 1.352, 0.638, 0.507

## C1CC[C@H]2CCCCSC[C@@H]2CC1, C12H22S

35
C1CC[C@H]2CCCCSC[C@@H]2CC1
C 2.3461 -0.5567 2.3697
C 2.4955 0.2952 1.1121
C 1.2795 1.1973 0.8754
C 0.1619 0.6211 -0.0116
C 0.5046 0.8846 -1.4818
C -0.5949 0.7141 -2.5351
C -1.9289 1.4020 -2.2022
C -3.0456 0.4778 -1.7232
S -2.9111 -0.2610 -0.0766
C -1.4746 -1.3456 -0.2997
C -0.1488 -0.8502 0.3047
C -0.1116 -1.1538 1.8143
C 1.2587 -1.6231 2.3059
H 3.2963 -1.0436 2.6000
H 2.1351 0.1182 3.2046
H 3.3833 0.9190 1.2290
H 2.6828 -0.3388 0.2408
H 1.6041 2.1368 0.4245
H 0.8676 1.4667 1.8505
H -0.7425 1.1873 0.2279
H 1.3689 0.2763 -1.7673
H 0.8361 1.9248 -1.5453
H -0.2056 1.1424 -3.4604
H -0.7689 -0.3379 -2.7609
H -1.7724 2.1973 -1.4706
H -2.3072 1.8870 -3.1055
H -3.1889 -0.3314 -2.4424
H -3.9828 1.0337 -1.6755
H -1.7361 -2.2954 0.1656
H -1.3878 -1.5381 -1.3655
H 0.6280 -1.4685 -0.1629
H -0.4539 -0.2882 2.3869
H -0.8245 -1.9535 2.0260
H 1.1488 -2.0622 3.2999
H 1.5888 -2.4336 1.6488

Rotational constants (GHz): 1.205, 0.488, 0.388